# Computed conformers (isolated molecules, atoms numbered as in the SMILES, hydrogens last, ±0.004 eV)

## CCN1CO[C@H]2C[C@](C#N)(C(C)(C)C)C[C@@H]21

conformer,shape,relative energy (eV)
1,C1-C2-N3-C4 174°; C7-C8-C11-C12 65°,0.000
2,C1-C2-N3-C4 67°; C7-C8-C11-C12 -176°,0.007
3,C1-C2-N3-C4 -159°; C7-C8-C11-C12 -55°,0.081
4,C1-C2-N3-C4 -71°; C7-C8-C11-C12 65°,0.090

## CCN1CO[C@H]2C[C@@](C#N)(C(C)(C)C)C[C@H]21

conformer,shape,relative energy (eV)
1,C1-C2-N3-C4 -169°; C7-C8-C11-C12 -180°,0.000
2,C1-C2-N3-C4 -77°; C7-C8-C11-C12 60°,0.008
3,C1-C2-N3-C4 58°; C7-C8-C11-C12 60°,0.033
4,C1-C2-N3-C4 -175°; C7-C8-C11-C12 56°,0.081

## CCN1CO[C@H]2C[C@@](C#N)(C(C)(C)C)C[C@@H]21

conformer,shape,relative energy (eV)
1,C1-C2-N3-C4 174°; C7-C8-C11-C12 -55°,0.000
2,C1-C2-N3-C4 67°; C7-C8-C11-C12 65°,0.008
3,C1-C2-N3-C4 -72°; C7-C8-C11-C12 -55°,0.092